Conformers, computed (gas phase, atoms numbered as in the SMILES, hydrogens last, machine-learned potential, ±0.1 kcal/mol)

NC(=O)NNCOc1nc(OC(F)(F)F)ncc1O

conformer,shape,energy above the lowest (kcal/mol)
1,H20-N1-C2-O3 -154°; N1-C2-N4-N5 170°; C2-N4-N5-C6 98°; N4-N5-C6-O7 -61°; N5-C6-O7-C8 104°; hydrogen bond O19-H···O3 1.99 Å,0.00
2,H20-N1-C2-O3 155°; N1-C2-N4-N5 -170°; C2-N4-N5-C6 -98°; N4-N5-C6-O7 62°; N5-C6-O7-C8 -102°; hydrogen bond O19-H···O3 2.00 Å,0.01
3,H20-N1-C2-O3 -165°; N1-C2-N4-N5 17°; C2-N4-N5-C6 92°; N4-N5-C6-O7 58°; N5-C6-O7-C8 75°,0.30
4,H20-N1-C2-O3 -168°; N1-C2-N4-N5 15°; C2-N4-N5-C6 -142°; N4-N5-C6-O7 -65°; N5-C6-O7-C8 -180°,2.86
5,H20-N1-C2-O3 -17°; N1-C2-N4-N5 16°; C2-N4-N5-C6 95°; N4-N5-C6-O7 57°; N5-C6-O7-C8 73°,3.41

NC(=O)NNc1cnnc(NC(=O)[C@@H]2CCO[C@@H]3CC[C@@H]32)c1

conformer,shape,energy above the lowest (kcal/mol)
1,H23-N1-C2-O3 -172°; N1-C2-N4-N5 16°; C2-N4-N5-C6 91°; N4-N5-C6-C7 162°; N9-C10-N11-C12 180°,0.00
2,H23-N1-C2-O3 -152°; N1-C2-N4-N5 170°; C2-N4-N5-C6 97°; N4-N5-C6-C7 26°; N9-C10-N11-C12 179°; C12 on C14 equatorial; C19 on C18 axial; C20 on C21 axial,0.28
3,H23-N1-C2-O3 169°; N1-C2-N4-N5 22°; C2-N4-N5-C6 92°; N4-N5-C6-C7 -25°; N9-C10-N11-C12 -180°; C12 on C14 equatorial; C19 on C18 axial; C20 on C21 axial,0.54
4,H23-N1-C2-O3 -13°; N1-C2-N4-N5 171°; C2-N4-N5-C6 97°; N4-N5-C6-C7 26°; N9-C10-N11-C12 179°; C12 on C14 equatorial; C19 on C18 axial; C20 on C21 axial,0.91
5,H23-N1-C2-O3 168°; N1-C2-N4-N5 -14°; C2-N4-N5-C6 131°; N4-N5-C6-C7 -23°; N9-C10-N11-C12 -179°; C12 on C14 equatorial; C19 on C18 axial; C20 on C21 axial,1.15

NC(=O)NNc1cnnc(NC(=O)[C@@H]2CCO[C@@H]3CC[C@H]32)c1

conformer,shape,energy above the lowest (kcal/mol)
1,H23-N1-C2-O3 -166°; N1-C2-N4-N5 -21°; C2-N4-N5-C6 -93°; N4-N5-C6-C7 -163°; N9-C10-N11-C12 178°; C12 on C14 equatorial; C19 on C18 equatorial; C20 on C21 equatorial,0.00
2,H23-N1-C2-O3 -13°; N1-C2-N4-N5 170°; C2-N4-N5-C6 96°; N4-N5-C6-C7 25°; N9-C10-N11-C12 176°; C12 on C14 equatorial; C19 on C18 equatorial; C20 on C21 equatorial,0.23
3,H23-N1-C2-O3 -168°; N1-C2-N4-N5 14°; C2-N4-N5-C6 -130°; N4-N5-C6-C7 22°; N9-C10-N11-C12 180°; C12 on C14 equatorial; C19 on C18 equatorial; C20 on C21 equatorial,0.27
4,H23-N1-C2-O3 16°; N1-C2-N4-N5 -14°; C2-N4-N5-C6 131°; N4-N5-C6-C7 164°; N9-C10-N11-C12 -180°; C12 on C14 equatorial; C19 on C18 equatorial; C20 on C21 equatorial,1.93

NC(=O)NNc1cnnc(NC(=O)[C@@H]2CCO[C@H]3CC[C@@H]32)c1

conformer,shape,energy above the lowest (kcal/mol)
1,H23-N1-C2-O3 -151°; N1-C2-N4-N5 171°; C2-N4-N5-C6 98°; N4-N5-C6-C7 26°; N9-C10-N11-C12 173°; C12 on C14 axial; C19 on C18 equatorial; C20 on C21 equatorial,0.00
2,H23-N1-C2-O3 -12°; N1-C2-N4-N5 171°; C2-N4-N5-C6 98°; N4-N5-C6-C7 25°; N9-C10-N11-C12 -178°; C12 on C14 axial; C19 on C18 equatorial; C20 on C21 equatorial,1.55
3,H23-N1-C2-O3 12°; N1-C2-N4-N5 -171°; C2-N4-N5-C6 -99°; N4-N5-C6-C7 -28°; N9-C10-N11-C12 -176°; C12 on C14 axial; C19 on C18 equatorial; C20 on C21 equatorial,1.58
4,H23-N1-C2-O3 16°; N1-C2-N4-N5 -13°; C2-N4-N5-C6 128°; N4-N5-C6-C7 164°; N9-C10-N11-C12 179°; C12 on C14 axial; C19 on C18 equatorial; C20 on C21 equatorial,2.15
5,H23-N1-C2-O3 -12°; N1-C2-N4-N5 171°; C2-N4-N5-C6 98°; N4-N5-C6-C7 26°; N9-C10-N11-C12 175°,2.96